Bond lengths and angles (computed, gas phase, atoms numbered as in the SMILES, hydrogens last):

**CS[C@H](C)OC(C)=O**

bond: length (Å)
C1-S2: 1.800
S2-C3: 1.791
C3-C4: 1.512
C3-O5: 1.444
O5-C6: 1.349
C6-C7: 1.499
C6=O8: 1.204

angle: value (degrees)
C1-S2-C3: 98.8
S2-C3-C4: 110.2
S2-C3-O5: 108.1
C4-C3-O5: 109.9
C3-O5-C6: 115.7
O5-C6-C7: 110.6
O5-C6-O8: 123.9
C7-C6-O8: 125.5

**C=CCCC(=S)C(C)(C)C**

bond: length (Å)
C1=C2: 1.332
C2-C3: 1.495
C3-C4: 1.537
C4-C5: 1.511
C5=S6: 1.627
C5-C7: 1.523
C7-C8: 1.523
C7-C9: 1.537
C7-C10: 1.535

angle: value (degrees)
C1-C2-C3: 124.4
C2-C3-C4: 111.1
C3-C4-C5: 111.6
C4-C5-S6: 119.3
C4-C5-C7: 117.1
S6-C5-C7: 123.6
C5-C7-C8: 112.7
C5-C7-C9: 107.7
C5-C7-C10: 109.5
C8-C7-C9: 108.6
C8-C7-C10: 108.7
C9-C7-C10: 109.5

**C#CO/N=C/[C@]1(SCP(C)C)NC[C@H]2CC[C@@](Cl)(P(C)C)[C@H]2S1**

bond: length (Å)
C1#C2: 1.202
C2-O3: 1.307
O3-N4: 1.448
N4=C5: 1.273
C5-C6: 1.499
C6-S7: 1.828
S7-C8: 1.810
C8-P9: 1.851
P9-C10: 1.837
P9-C11: 1.835
C6-N12: 1.441
N12-C13: 1.463
C13-C14: 1.527
C14-C15: 1.536
C15-C16: 1.545
C16-C17: 1.541
C17-Cl18: 1.825
C17-P19: 1.859
P19-C20: 1.829
P19-C21: 1.832
C17-C22: 1.536
C22-S23: 1.830
S23-C6: 1.827
C22-C14: 1.533

angle: value (degrees)
C1-C2-O3: 176.9
C2-O3-N4: 109.7
O3-N4-C5: 107.9
N4-C5-C6: 120.8
C5-C6-S7: 105.4
C5-C6-N12: 108.4
C5-C6-S23: 114.5
S7-C6-N12: 105.4
S7-C6-S23: 108.4
N12-C6-S23: 114.1
C6-S7-C8: 101.1
S7-C8-P9: 108.8
C8-P9-C10: 97.2
C8-P9-C11: 98.5

**C#CO/N=C/[C@]1(SCP(C)C)NC[C@H]2CC[C@@](Cl)(P(C)C)[C@@H]2S1**

bond: length (Å)
C1#C2: 1.202
C2-O3: 1.308
O3-N4: 1.442
N4=C5: 1.272
C5-C6: 1.495
C6-S7: 1.848
S7-C8: 1.801
C8-P9: 1.851
P9-C10: 1.837
P9-C11: 1.835
C6-N12: 1.446
N12-C13: 1.468
C13-C14: 1.519
C14-C15: 1.536
C15-C16: 1.552
C16-C17: 1.539
C17-Cl18: 1.815
C17-P19: 1.867
P19-C20: 1.841
P19-C21: 1.836
C17-C22: 1.525
C22-S23: 1.800
S23-C6: 1.839
C22-C14: 1.522

angle: value (degrees)
C1-C2-O3: 176.4
C2-O3-N4: 110.1
O3-N4-C5: 108.2
N4-C5-C6: 120.0
C5-C6-S7: 104.1
C5-C6-N12: 107.7
C5-C6-S23: 109.6
S7-C6-N12: 105.6
S7-C6-S23: 113.3
N12-C6-S23: 115.8
C6-S7-C8: 100.5
S7-C8-P9: 108.9
C8-P9-C10: 96.9
C8-P9-C11: 98.7

**C#CO/N=C/[C@]1(SCP(C)C)NC[C@@H]2CC[C@@](Cl)(P(C)C)[C@H]2S1**

bond: length (Å)
C1#C2: 1.202
C2-O3: 1.307
O3-N4: 1.446
N4=C5: 1.272
C5-C6: 1.501
C6-S7: 1.828
S7-C8: 1.812
C8-P9: 1.850
P9-C10: 1.838
P9-C11: 1.836
C6-N12: 1.444
N12-C13: 1.468
C13-C14: 1.518
C14-C15: 1.525
C15-C16: 1.540
C16-C17: 1.562
C17-Cl18: 1.807
C17-P19: 1.874
P19-C20: 1.837
P19-C21: 1.833
C17-C22: 1.538
C22-S23: 1.806
S23-C6: 1.834
C22-C14: 1.523

angle: value (degrees)
C1-C2-O3: 176.5
C2-O3-N4: 110.0
O3-N4-C5: 107.8
N4-C5-C6: 121.1
C5-C6-S7: 105.3
C5-C6-N12: 107.8
C5-C6-S23: 114.3
S7-C6-N12: 104.6
S7-C6-S23: 109.1
N12-C6-S23: 114.9
C6-S7-C8: 101.5
S7-C8-P9: 113.0
C8-P9-C10: 97.5
C8-P9-C11: 98.2

**C#CO/N=C/[C@]1(SCP(C)C)NC[C@@H]2CC[C@@](Cl)(P(C)C)[C@@H]2S1**

bond: length (Å)
C1#C2: 1.202
C2-O3: 1.306
O3-N4: 1.447
N4=C5: 1.271
C5-C6: 1.496
C6-S7: 1.875
S7-C8: 1.811
C8-P9: 1.848
P9-C10: 1.835
P9-C11: 1.833
C6-N12: 1.422
N12-C13: 1.456
C13-C14: 1.530
C14-C15: 1.533
C15-C16: 1.526
C16-C17: 1.534
C17-Cl18: 1.795
C17-P19: 1.868
P19-C20: 1.833
P19-C21: 1.831
C17-C22: 1.575
C22-S23: 1.802
S23-C6: 1.828
C22-C14: 1.550

angle: value (degrees)
C1-C2-O3: 176.6
C2-O3-N4: 110.0
O3-N4-C5: 108.3
N4-C5-C6: 118.4
C5-C6-S7: 104.9
C5-C6-N12: 112.2
C5-C6-S23: 110.9
S7-C6-N12: 117.4
S7-C6-S23: 100.5
N12-C6-S23: 110.2
C6-S7-C8: 102.3
S7-C8-P9: 113.6
C8-P9-C10: 98.2
C8-P9-C11: 99.0